# Vibrations, computed (isolated molecules, harmonic)

## C=C[C@@H](NC(C)=O)OC/C=C/OC, C9H15NO3

Vibrational wavenumbers, cm⁻¹: 34, 38, 52, 58, 66, 82, 96, 141, 168, 216, 254, 267, 303, 335, 359, 376, 403, 436, 470, 542, 586, 609, 641, 649, 693, 826, 916, 952, 956, 976, 982, 994, 1010, 1011, 1022, 1060, 1069, 1122, 1145, 1184, 1196, 1216, 1260, 1270, 1294, 1314, 1319, 1356, 1379, 1384, 1404, 1409, 1470, 1477, 1478, 1497, 1502, 1504, 1516, 1546, 1702, 1703, 1746, 3022, 3044, 3056, 3087, 3089, 3108, 3133, 3147, 3160, 3161, 3162, 3198, 3203, 3242, 3642
Zero-point energy: 619.0 kJ/mol
Entropy at 298.15 K (vibrations below 60 cm^-1 counted as 60): 523.9 J/(mol K)
Rotational constants (GHz): 0.940, 0.482, 0.394

## O=C[C@@H](/C=C/CCO)C1CC1, C9H14O2

Vibrational wavenumbers, cm⁻¹: 33, 61, 79, 102, 117, 140, 180, 237, 277, 326, 342, 374, 394, 495, 512, 582, 718, 755, 809, 840, 860, 869, 910, 931, 944, 957, 998, 1006, 1038, 1055, 1079, 1081, 1095, 1130, 1146, 1193, 1204, 1214, 1223, 1236, 1273, 1316, 1323, 1350, 1360, 1390, 1405, 1423, 1431, 1476, 1484, 1516, 1517, 1723, 1766, 2943, 2999, 3004, 3045, 3097, 3101, 3144, 3144, 3149, 3153, 3162, 3231, 3244, 3754
Zero-point energy: 565.0 kJ/mol
Entropy at 298.15 K (vibrations below 60 cm^-1 counted as 60): 454.8 J/(mol K)
Rotational constants (GHz): 1.790, 0.644, 0.513

## FC(F)CO[SiH2]Cl, C2H5ClF2OSi

Vibrational wavenumbers, cm⁻¹: 8, 57, 77, 181, 216, 326, 410, 480, 550, 574, 653, 757, 827, 913, 915, 975, 1119, 1133, 1164, 1192, 1299, 1354, 1409, 1461, 1512, 2299, 2329, 3046, 3107, 3122
Zero-point energy: 200.2 kJ/mol
Entropy at 298.15 K (vibrations below 60 cm^-1 counted as 60): 388.5 J/(mol K)
Rotational constants (GHz): 4.116, 0.755, 0.709

## CN(C[C@@H]1CO1)C(=O)CCF, C7H12FNO2

Vibrational wavenumbers, cm⁻¹: 41, 54, 71, 101, 103, 128, 156, 167, 273, 314, 318, 375, 435, 460, 574, 626, 659, 766, 820, 833, 861, 931, 983, 996, 1051, 1087, 1090, 1101, 1104, 1149, 1153, 1162, 1175, 1233, 1242, 1292, 1317, 1319, 1353, 1403, 1423, 1443, 1459, 1466, 1476, 1491, 1505, 1526, 1534, 1538, 1712, 3047, 3051, 3056, 3093, 3095, 3121, 3121, 3124, 3132, 3147, 3152, 3220
Zero-point energy: 503.7 kJ/mol
Entropy at 298.15 K (vibrations below 60 cm^-1 counted as 60): 459.5 J/(mol K)
Rotational constants (GHz): 2.194, 0.542, 0.523

## C=C(C)[C@@H](CCC(=O)O)OC(C)=O, C9H14O4

Vibrational wavenumbers, cm⁻¹: 39, 44, 52, 66, 72, 93, 98, 163, 173, 190, 240, 273, 301, 360, 380, 461, 504, 519, 550, 556, 606, 630, 636, 655, 736, 801, 846, 882, 926, 934, 967, 994, 1022, 1037, 1060, 1064, 1072, 1080, 1121, 1174, 1217, 1261, 1284, 1326, 1333, 1339, 1372, 1407, 1410, 1421, 1435, 1463, 1470, 1476, 1480, 1488, 1491, 1506, 1707, 1792, 1816, 3038, 3054, 3061, 3065, 3101, 3105, 3118, 3130, 3133, 3141, 3144, 3180, 3235, 3773
Zero-point energy: 587.1 kJ/mol
Entropy at 298.15 K (vibrations below 60 cm^-1 counted as 60): 513.9 J/(mol K)
Rotational constants (GHz): 0.943, 0.621, 0.457

## C#C/C=C/C=C/C=C/c1ccco1, C12H10O

Vibrational wavenumbers, cm⁻¹: 35, 44, 72, 107, 116, 162, 204, 230, 251, 305, 344, 383, 471, 485, 495, 604, 604, 609, 655, 678, 748, 772, 802, 822, 860, 880, 897, 899, 940, 948, 979, 1019, 1023, 1032, 1102, 1167, 1168, 1188, 1210, 1246, 1281, 1300, 1318, 1320, 1327, 1362, 1428, 1523, 1590, 1636, 1654, 1681, 2150, 3142, 3149, 3162, 3168, 3169, 3175, 3258, 3270, 3292, 3463
Zero-point energy: 468.8 kJ/mol
Entropy at 298.15 K (vibrations below 60 cm^-1 counted as 60): 464.5 J/(mol K)
Rotational constants (GHz): 5.844, 0.193, 0.187